# Reaction enthalpies from bond strengths (calculated, gas phase, 298.15 K, bond dissociation enthalpies in kJ/mol, ±3 kJ/mol)

CC(=O)NCCc1cccc(S)c1 + S (hydrogen sulfide) -> Sc1cccc(S)c1 + CCNC(C)=O
Broken: C-C in CC(=O)NCCc1cccc(S)c1 438.9, S-H in S (hydrogen sulfide) 380.5
Formed: C-S in Sc1cccc(S)c1 366.2, C-H in CCNC(C)=O 427.4
ΔH = 819.4 - 793.6 = 25.8 kJ/mol

CC(=O)Nc1cccc(CCC(C)(C)C)c1 + OO (hydrogen peroxide) -> CC(=O)Nc1cccc(CCO)c1 + CC(C)(C)O (tert-butanol)
Broken: C-C in CC(=O)Nc1cccc(CCC(C)(C)C)c1 362.6, O-O in OO (hydrogen peroxide) 209.5
Formed: C-O in CC(=O)Nc1cccc(CCO)c1 401.1, C-O in CC(C)(C)O (tert-butanol) 402.1
ΔH = 572.1 - 803.2 = -231.1 kJ/mol

CC(=O)Nc1cccc(CCC(C)C)c1 + BrBr (bromine) -> CC(=O)Nc1cccc(CCC(C)Br)c1 + CBr (bromomethane)
Broken: C-C in CC(=O)Nc1cccc(CCC(C)C)c1 369.3, Br-Br in BrBr (bromine) 192.5
Formed: C-Br in CC(=O)Nc1cccc(CCC(C)Br)c1 302.2, C-Br in CBr (bromomethane) 293.5
ΔH = 561.8 - 595.7 = -33.9 kJ/mol

CC(=O)Nc1cccc(CCS)c1 + Cl (hydrogen chloride) -> CC(=O)Nc1cccc(CCl)c1 + CS (methanethiol)
Broken: C-C in CC(=O)Nc1cccc(CCS)c1 303.4, Cl-H in Cl (hydrogen chloride) 431.1
Formed: C-Cl in CC(=O)Nc1cccc(CCl)c1 300.0, C-H in CS (methanethiol) 396.7
ΔH = 734.5 - 696.7 = 37.8 kJ/mol